Proton affinities (calculated, gas phase, 298.15 K, ±1.9 kJ/mol)

CNC(=O)CN=[N+]=[N-]

ion formed               atom  proton affinity (kJ/mol)
CNC(=[OH+])CN=[N+]=[N-]  O     877.8

CS(=O)C(=O)C=O

ion formed          atom  proton affinity (kJ/mol)
CS(=[OH+])C(=O)C=O  O     857.6

NC(CS)CC(F)(F)F

ion formed            atom  proton affinity (kJ/mol)
[NH3+]C(CS)CC(F)(F)F  N     902.2